A relaxed molecule: calculated positions (Å); atoms in the order of the SMILES, hydrogens last

20
C7H11NO
C -0.601 0.733 2.627
C -0.998 1.312 1.250
C -0.769 -0.085 0.643
C -0.104 -0.181 -0.675
N 0.377 0.776 -1.357
C 0.924 0.176 -2.581
C 0.850 -1.337 -2.332
O 0.016 -1.450 -1.162
C 0.086 -0.438 1.891
H -1.472 0.394 3.185
H 0.017 1.350 3.274
H -0.254 2.008 0.869
H -1.987 1.747 1.142
H -1.681 -0.680 0.632
H 1.942 0.521 -2.747
H 0.319 0.490 -3.431
H 1.821 -1.771 -2.095
H 0.386 -1.900 -3.137
H -0.015 -1.439 2.301
H 1.138 -0.227 1.702

SMILES: C1CC(C2=NCCO2)C1